Conformers, computed (isolated molecules, atoms numbered as in the SMILES, hydrogens last, machine-learned potential, ±0.004 eV):

**O=C(O[C@@H]1Cc2ncnc(Br)c2CO1)c1ccc2c(c1)NCC2**

conformer: shape, relative energy (eV)
1: O1-C2-O3-C4 9°; C2-O3-C4-C5 -159°; O1-C2-C15-C16 -178°, 0.000
2: O1-C2-O3-C4 -1°; C2-O3-C4-C5 -83°; O1-C2-C15-C16 175°, 0.013
3: O1-C2-O3-C4 1°; C2-O3-C4-C5 -81°; O1-C2-C15-C16 -176°, 0.013
4: O1-C2-O3-C4 1°; C2-O3-C4-C5 -83°; O1-C2-C15-C16 -1°, 0.017
5: O1-C2-O3-C4 4°; C2-O3-C4-C5 -157°; O1-C2-C15-C16 -173°, 0.063

**O=Cc1nnnc(O)c1N(O)CCO**

1: O1-C2-C3-N4 162°; N6-C7-O8-H16 0°; C7-C9-N10-O11 155°; C9-N10-O11-H17 65°; C9-N10-C12-C13 -89°; hydrogen bond O11-H···O1 1.68 Å; hydrogen bond O14-H···O1 2.20 Å, 0.000
2: O1-C2-C3-N4 169°; N6-C7-O8-H16 0°; C7-C9-N10-O11 152°; C9-N10-O11-H17 69°; C9-N10-C12-C13 90°; hydrogen bond O11-H···O1 1.61 Å; hydrogen bond O14-H···O11 2.14 Å, 0.049
3: O1-C2-C3-N4 -165°; N6-C7-O8-H16 -171°; C7-C9-N10-O11 -148°; C9-N10-O11-H17 -63°; C9-N10-C12-C13 -139°; hydrogen bond O8-H···O14 1.82 Å; hydrogen bond O11-H···O1 1.71 Å, 0.060
4: O1-C2-C3-N4 160°; N6-C7-O8-H16 0°; C7-C9-N10-O11 156°; C9-N10-O11-H17 71°; C9-N10-C12-C13 -62°; hydrogen bond O11-H···O1 1.73 Å; hydrogen bond O14-H···O1 2.16 Å, 0.076
5: O1-C2-C3-N4 168°; N6-C7-O8-H16 0°; C7-C9-N10-O11 154°; C9-N10-O11-H17 67°; C9-N10-C12-C13 91°; hydrogen bond O11-H···O1 1.62 Å, 0.102

**O=C(Cc1ccc(C(F)(F)F)cc1)[C@@H](O)CF**

1: O1-C2-C3-C4 110°; C2-C3-C4-C5 108°; C6-C7-C8-F9 151°; O1-C2-C14-O15 -4°; C2-C14-O15-H25 2°; hydrogen bond O15-H···O1 1.97 Å, 0.000
2: O1-C2-C3-C4 123°; C2-C3-C4-C5 119°; C6-C7-C8-F9 -153°; O1-C2-C14-O15 3°; C2-C14-O15-H25 1°; hydrogen bond O15-H···O1 1.99 Å, 0.028
3: O1-C2-C3-C4 126°; C2-C3-C4-C5 119°; C6-C7-C8-F9 -168°; O1-C2-C14-O15 3°; C2-C14-O15-H25 0°; hydrogen bond O15-H···O1 1.99 Å, 0.029
4: O1-C2-C3-C4 -15°; C2-C3-C4-C5 -109°; C6-C7-C8-F9 -19°; O1-C2-C14-O15 -10°; C2-C14-O15-H25 8°; hydrogen bond O15-H···O1 1.98 Å, 0.044
5: O1-C2-C3-C4 18°; C2-C3-C4-C5 100°; C6-C7-C8-F9 86°; O1-C2-C14-O15 -3°; C2-C14-O15-H25 2°; hydrogen bond O15-H···O1 1.97 Å, 0.050

**CC(=O)C[C@@H](CN)c1ccc(Cl)cc1**

1: C1-C2-C4-C5 -172°; C2-C4-C5-C6 73°; C4-C5-C6-N7 63°; C5-C6-N7-H23 74°; C4-C5-C8-C9 146°, 0.000
2: C1-C2-C4-C5 114°; C2-C4-C5-C6 174°; C4-C5-C6-N7 -176°; C5-C6-N7-H23 -66°; C4-C5-C8-C9 110°, 0.037
3: C1-C2-C4-C5 -49°; C2-C4-C5-C6 -177°; C4-C5-C6-N7 65°; C5-C6-N7-H23 72°; C4-C5-C8-C9 151°, 0.063
4: C1-C2-C4-C5 116°; C2-C4-C5-C6 174°; C4-C5-C6-N7 -64°; C5-C6-N7-H23 -55°; C4-C5-C8-C9 106°, 0.065
5: C1-C2-C4-C5 74°; C2-C4-C5-C6 61°; C4-C5-C6-N7 -175°; C5-C6-N7-H23 175°; C4-C5-C8-C9 -56°, 0.071

**C#CCCN(C=O)CP(C)C**

1: C2-C3-C4-N5 -59°; C3-C4-N5-C6 99°; C4-N5-C6-O7 -179°; C4-N5-C8-P9 79°; N5-C8-P9-C10 170°, 0.000
2: C2-C3-C4-N5 62°; C3-C4-N5-C6 78°; C4-N5-C6-O7 0°; C4-N5-C8-P9 -73°; N5-C8-P9-C10 -76°, 0.007
3: C2-C3-C4-N5 -61°; C3-C4-N5-C6 101°; C4-N5-C6-O7 -179°; C4-N5-C8-P9 -78°; N5-C8-P9-C10 -180°, 0.008
4: C2-C3-C4-N5 63°; C3-C4-N5-C6 74°; C4-N5-C6-O7 3°; C4-N5-C8-P9 -91°; N5-C8-P9-C10 47°, 0.032
5: C2-C3-C4-N5 176°; C3-C4-N5-C6 84°; C4-N5-C6-O7 1°; C4-N5-C8-P9 -74°; N5-C8-P9-C10 -76°, 0.048

**O/N=C/c1nnncc1Cl**

1: H11-O1-N2-C3 180°; N2-C3-C4-N5 180°, 0.000
2: H11-O1-N2-C3 180°; N2-C3-C4-N5 -1°, 0.071